Vibrations, calculated (isolated molecules, harmonic)

**COP(=O)(CC(=O)CSC)OC, C6H13O4PS**

Frequencies (harmonic, cm-1): 34, 35, 50, 74, 92, 104, 107, 113, 126, 145, 165, 185, 231, 259, 275, 300, 401, 415, 468, 501, 521, 654, 709, 744, 789, 819, 838, 848, 892, 914, 984, 1013, 1074, 1088, 1106, 1162, 1189, 1196, 1211, 1216, 1218, 1235, 1291, 1295, 1365, 1450, 1463, 1475, 1482, 1484, 1490, 1510, 1511, 1518, 1524, 1754, 3048, 3058, 3061, 3072, 3078, 3139, 3143, 3144, 3150, 3150, 3151, 3167, 3174
Zero-point energy: 518.3 kJ/mol
Entropy at 298.15 K (vibrations below 60 cm^-1 counted as 60): 537.7 J/(mol K)
Rotational constants (GHz): 1.394, 0.385, 0.340

**C#Cc1nccc(S(C)(=O)=O)n1, C7H6N2O2S**

Frequencies (harmonic, cm-1): 31, 103, 108, 129, 189, 195, 267, 287, 308, 323, 370, 463, 496, 518, 540, 559, 660, 667, 678, 704, 785, 809, 868, 873, 978, 983, 1003, 1012, 1103, 1171, 1202, 1226, 1297, 1350, 1383, 1393, 1452, 1455, 1464, 1590, 1602, 2183, 3066, 3171, 3189, 3190, 3233, 3461
Zero-point energy: 323.5 kJ/mol
Entropy at 298.15 K (vibrations below 60 cm^-1 counted as 60): 434.4 J/(mol K)
Rotational constants (GHz): 1.640, 0.566, 0.462

**c1ccc(/N=N/[C@H]2CNC[C@H]3CCCCC[C@H]32)cc1, C16H23N3**

Frequencies (harmonic, cm-1): 9, 26, 53, 78, 105, 130, 165, 178, 215, 260, 279, 280, 306, 320, 364, 379, 404, 415, 416, 465, 486, 501, 537, 563, 570, 622, 643, 693, 702, 755, 780, 799, 813, 832, 858, 858, 876, 886, 930, 946, 959, 962, 981, 994, 1001, 1009, 1009, 1018, 1034, 1041, 1067, 1092, 1093, 1096, 1119, 1133, 1152, 1161, 1169, 1173, 1177, 1198, 1219, 1222, 1238, 1248, 1292, 1297, 1317, 1320, 1325, 1333, 1337, 1343, 1349, 1372, 1377, 1379, 1388, 1395, 1398, 1401, 1405, 1424, 1484, 1488, 1488, 1493, 1493, 1496, 1500, 1503, 1511, 1518, 1565, 1639, 1646, 2992, 3004, 3008, 3012, 3016, 3020, 3022, 3026, 3034, 3041, 3058, 3062, 3068, 3072, 3079, 3091, 3096, 3183, 3192, 3201, 3210, 3218, 3508
Zero-point energy: 978.2 kJ/mol
Entropy at 298.15 K (vibrations below 60 cm^-1 counted as 60): 538.3 J/(mol K)
Rotational constants (GHz): 0.715, 0.185, 0.161

**c1ccc(/N=N/[C@H]2CNC[C@H]3CCCCC[C@@H]32)cc1, C16H23N3**

Frequencies (harmonic, cm-1): 15, 32, 45, 83, 98, 101, 152, 182, 212, 251, 267, 275, 288, 311, 355, 364, 393, 415, 423, 458, 485, 498, 531, 545, 573, 592, 623, 694, 702, 754, 769, 780, 796, 847, 857, 859, 885, 895, 925, 946, 960, 978, 995, 1005, 1010, 1017, 1019, 1038, 1041, 1050, 1064, 1085, 1094, 1114, 1119, 1142, 1145, 1167, 1170, 1171, 1173, 1187, 1215, 1225, 1234, 1245, 1290, 1296, 1307, 1312, 1323, 1336, 1337, 1343, 1358, 1363, 1369, 1380, 1388, 1393, 1396, 1402, 1406, 1409, 1483, 1488, 1489, 1491, 1492, 1497, 1499, 1508, 1513, 1518, 1565, 1639, 1646, 2970, 2986, 3011, 3012, 3016, 3018, 3024, 3027, 3033, 3034, 3055, 3058, 3070, 3078, 3079, 3082, 3096, 3183, 3192, 3201, 3210, 3218, 3513
Zero-point energy: 977.0 kJ/mol
Entropy at 298.15 K (vibrations below 60 cm^-1 counted as 60): 543.6 J/(mol K)
Rotational constants (GHz): 0.720, 0.179, 0.155

**c1ccc(/N=N/[C@H]2CNC[C@@H]3CCCCC[C@H]32)cc1, C16H23N3**

Frequencies (harmonic, cm-1): 16, 27, 46, 78, 99, 103, 160, 171, 240, 258, 261, 279, 303, 321, 331, 369, 390, 414, 416, 457, 470, 510, 530, 543, 598, 622, 646, 702, 710, 756, 766, 783, 825, 834, 858, 860, 879, 919, 932, 946, 948, 978, 988, 995, 1009, 1012, 1018, 1030, 1034, 1042, 1055, 1093, 1095, 1099, 1124, 1142, 1150, 1161, 1171, 1173, 1186, 1204, 1214, 1222, 1232, 1248, 1279, 1296, 1304, 1310, 1319, 1327, 1336, 1343, 1350, 1361, 1369, 1382, 1385, 1395, 1402, 1405, 1413, 1429, 1487, 1487, 1490, 1491, 1493, 1499, 1507, 1510, 1513, 1518, 1568, 1639, 1646, 2909, 2930, 2975, 3010, 3020, 3022, 3025, 3027, 3032, 3034, 3056, 3058, 3064, 3072, 3074, 3080, 3081, 3182, 3191, 3200, 3209, 3216, 3543
Zero-point energy: 976.8 kJ/mol
Entropy at 298.15 K (vibrations below 60 cm^-1 counted as 60): 541.6 J/(mol K)
Rotational constants (GHz): 0.602, 0.209, 0.185